## Geometry (computed, isolated molecules, Å, at the energy minimum)

### O=[N+]([O-])/C=C\C=N\CCO, C5H8N2O3

18
O=[N+]([O-])/C=C\C=N\CCO
C -0.0488 0.8801 1.5439
C 0.6092 -1.2498 -1.3811
H -0.4352 -1.5568 -1.5024
H -1.1732 -0.5902 0.3382
O 2.5056 -0.2889 -2.5360
H -0.6652 2.0139 3.2387
N 0.7830 -0.2959 -0.2999
H 1.2145 -2.1267 -1.1455
C -0.2196 -0.0855 0.4608
C -0.9112 1.2941 2.4770
O -2.9019 1.3207 3.5576
H 2.5925 0.1896 -1.7065
O -2.7472 0.0480 1.8063
H 0.9393 1.3199 1.5900
H 0.5399 0.2508 -2.9143
N -2.2865 0.8456 2.6121
C 1.1415 -0.6279 -2.6603
H 1.0636 -1.3409 -3.4786

Rotational constants (GHz): 4.880, 0.445, 0.417

### O=[N+]([O-])/C=C\C=N/Oc1ccccc1, C9H8N2O3

22
O=[N+]([O-])/C=C\C=N/Oc1ccccc1
H -4.1233 2.6731 -1.9272
O 4.8944 -2.9433 2.1039
N -0.0900 -1.0918 0.3818
H 2.2900 0.0904 0.5046
N 3.7305 -2.7210 1.7953
H 0.9142 -2.6429 1.1209
H 4.3700 -0.7973 1.2736
C 2.2863 -0.9306 0.8564
C -0.9757 2.1532 -0.7820
H -0.0412 2.6623 -0.5949
H -2.3207 -0.9511 -0.4934
C -1.0808 0.7970 -0.4993
C 1.0071 -1.6192 0.8017
O 0.0794 0.2262 -0.0048
H -4.2745 0.2592 -1.4104
C -2.0744 2.8259 -1.2978
C -3.2684 2.1489 -1.5264
O 2.8132 -3.5245 1.8934
H -1.9957 3.8807 -1.5186
C 3.4700 -1.3882 1.2791
C -3.3513 0.7932 -1.2358
C -2.2592 0.0997 -0.7202

Rotational constants (GHz): 3.213, 0.227, 0.212

### O=[N+]([O-])/C=C/C=N/[SiH3], C3H6N2O2Si

14
O=[N+]([O-])/C=C/C=N/[SiH3]
H 3.7003 0.5093 0.3250
H 0.6139 -0.4486 -1.8243
N -2.9153 0.7732 0.8573
C -1.0627 0.1311 -0.5595
Si 2.8797 -0.6354 -0.0987
H -1.7496 0.1231 -1.3939
H 3.1364 -0.9437 -1.5246
C -1.5129 0.4454 0.6519
C 0.3548 -0.2096 -0.7859
O -3.6731 0.7644 -0.1012
H 3.1823 -1.8094 0.7341
O -3.2343 1.0389 2.0091
H -0.9252 0.4844 1.5532
N 1.2058 -0.2230 0.1575

Rotational constants (GHz): 6.678, 0.582, 0.538